Computed forces (±0.2 kcal/mol/Å), one bond to hydrogen stretched or pressed. Atoms in the order of the SMILES, hydrogens last

| molecule | bond | relaxed length (Å) | length (Å) | force on H, away from its neighbour (kcal/mol/Å) | energy above the relaxed shape (kcal/mol) |
| --- | --- | --- | --- | --- | --- |
| C[C@@H](CO)OO | C1–H7 | 1.087 | 1.196 | -61.9 | 3.7 |
| N=C(CC(=O)O)OCS | S9–H16 | 1.337 | 1.175 | 152.6 | 10.7 |
| OCCCOO | O1–H7 | 0.960 | 0.846 | 205.6 | 10.3 |
| O=C(O)C/C=C/c1cccc(-c2ccccc2)c1 | C14–H28 | 1.081 | 1.190 | -64.8 | 3.9 |
| COC(=O)C(=O)/C=C/[C@@H](O)CF | C1–H14 | 1.083 | 1.300 | -95.5 | 12.7 |
| C=CC/C=N/CC(=O)OC | C1–H12 | 1.080 | 1.296 | -96.7 | 12.8 |